Effects of one substituent (calculated, isolated molecules, 298.15 K, ±2 kJ/mol)

Bond dissociation enthalpy

| substituent | molecule | product | bond dissociation enthalpy (kJ/mol) |
| --- | --- | --- | --- |
| dihydroxyboryl | C=C(C)C(CB(O)O)OC(C)=O | C=C(C)C([CH]B(O)O)OC(C)=O + [H] | 406.1 |
| methoxycarbonyl | C=C(C)C(CC(=O)OC)OC(C)=O | C=C(C)C([CH]C(=O)OC)OC(C)=O + [H] | 407.0 |
| nitro | C=C(C)C(C[N+](=O)[O-])OC(C)=O | C=C(C)C([CH][N+](=O)[O-])OC(C)=O + [H] | 413.9 |
| isopropyl | C=C(C)C(CC(C)C)OC(C)=O | C=C(C)C([CH]C(C)C)OC(C)=O + [H] | 419.9 |
| H | C=C(C)C(C)OC(C)=O | [CH2]C(OC(C)=O)C(=C)C + [H] | 430.4 |

| substituent | molecule | product | bond dissociation enthalpy (kJ/mol) |
| --- | --- | --- | --- |
| amino | Nc1ccccc1N | Nc1[c]cccc1N + [H] | 472.5 |
| cyclopropyl | Nc1ccccc1C1CC1 | Nc1[c]cccc1C1CC1 + [H] | 472.6 |
| bromo | Nc1ccccc1Br | Nc1[c]cccc1Br + [H] | 472.9 |
| acetamido | CC(=O)Nc1ccccc1N | CC(=O)Nc1ccc[c]c1N + [H] | 473.2 |
| cyano | N#Cc1ccccc1N | N#Cc1ccc[c]c1N + [H] | 476.3 |

Hydrolysis of the C(=O)-N bond with O

| substituent | molecule | product | reaction enthalpy (kJ/mol) |
| --- | --- | --- | --- |
| methylsulfonyl | CN(C)c1cccc(C(=O)NCS(C)(=O)=O)c1 | CN(C)c1cccc(C(=O)O)c1 + CS(=O)(=O)CN | 22.8 |
| hydroxymethyl | CN(C)c1cccc(C(=O)NCCO)c1 | CN(C)c1cccc(C(=O)O)c1 + NCCO | 23.1 |
| dimethylamino | CN(C)CNC(=O)c1cccc(N(C)C)c1 | CN(C)CN + CN(C)c1cccc(C(=O)O)c1 | 23.2 |
| methyl | CCNC(=O)c1cccc(N(C)C)c1 | CCN + CN(C)c1cccc(C(=O)O)c1 | 24.7 |
| tert-butyl | CN(C)c1cccc(C(=O)NCC(C)(C)C)c1 | CC(C)(C)CN + CN(C)c1cccc(C(=O)O)c1 | 28.4 |